Bond lengths and angles, calculated (gas phase, atoms numbered as in the SMILES, hydrogens last)

C[C@@H](Cl)OCOC(=O)c1cnsc1OCC1([C@@H](CO)N(C)C)CC1

bond	length (Å)
C1-C2	1.504
C2-Cl3	1.821
C2-O4	1.391
O4-C5	1.395
C5-O6	1.422
O6-C7	1.357
C7=O8	1.203
C7-C9	1.465
C9:C10	1.419
C10:N11	1.313
N11:S12	1.655
S12:C13	1.724
C13-O14	1.330
O14-C15	1.441
C15-C16	1.494
C16-C17	1.535
C17-C18	1.531
C18-O19	1.415
C17-N20	1.463
N20-C21	1.455
N20-C22	1.456
C16-C23	1.510
C23-C24	1.495
C13:C9	1.382
C24-C16	1.506

angle	value (degrees)
C1-C2-Cl3	108.4
C1-C2-O4	108.9
Cl3-C2-O4	110.2
C2-O4-C5	115.3
O4-C5-O6	111.7
C5-O6-C7	115.9
O6-C7-O8	123.9
O6-C7-C9	111.8
O8-C7-C9	124.3
C7-C9-C10	122.2
C7-C9-C13	128.2
C10-C9-C13	109.5
C9-C10-N11	117.6
C10-N11-S12	109.1

CS/C=C/c1cccc(C(C)(C)C)c1

bond	length (Å)
C1-S2	1.803
S2-C3	1.745
C3=C4	1.341
C4-C5	1.466
C5:C6	1.394
C6:C7	1.390
C7:C8	1.387
C8:C9	1.401
C9-C10	1.525
C10-C11	1.526
C10-C12	1.533
C10-C13	1.533
C9:C14	1.391
C14:C5	1.402

angle	value (degrees)
C1-S2-C3	99.4
S2-C3-C4	122.9
C3-C4-C5	125.0
C4-C5-C6	119.1
C4-C5-C14	122.1
C6-C5-C14	118.7
C5-C6-C7	120.1
C6-C7-C8	120.3
C7-C8-C9	121.0
C8-C9-C10	119.5
C8-C9-C14	117.9
C10-C9-C14	122.6
C9-C10-C11	112.3
C9-C10-C12	109.1

N/C=C/[C@@H](O)OC(F)(F)F

bond	length (Å)
N1-C2	1.382
C2=C3	1.338
C3-C4	1.491
C4-O5	1.390
C4-O6	1.443
O6-C7	1.339
C7-F8	1.323
C7-F9	1.341
C7-F10	1.332

angle	value (degrees)
N1-C2-C3	125.3
C2-C3-C4	124.2
C3-C4-O5	112.5
C3-C4-O6	107.8
O5-C4-O6	110.4
C4-O6-C7	115.7
O6-C7-F8	108.2
O6-C7-F9	112.1
O6-C7-F10	113.3
F8-C7-F9	108.0
F8-C7-F10	108.5
F9-C7-F10	106.6

N/C=C\[C@@H](O)OC(F)(F)F

bond	length (Å)
N1-C2	1.378
C2=C3	1.342
C3-C4	1.492
C4-O5	1.398
C4-O6	1.437
O6-C7	1.342
C7-F8	1.322
C7-F9	1.332
C7-F10	1.339

angle	value (degrees)
N1-C2-C3	125.7
C2-C3-C4	121.8
C3-C4-O5	113.3
C3-C4-O6	106.2
O5-C4-O6	110.7
C4-O6-C7	116.1
O6-C7-F8	108.1
O6-C7-F9	113.3
O6-C7-F10	112.1
F8-C7-F9	108.5
F8-C7-F10	108.1
F9-C7-F10	106.6